**Computed acidities (gas phase, 298.15 K, ±1.9 kJ/mol)**

**NCC(CO)CC(N)=O**

{"ion_formed": "[NH-]C(=O)CC(CN)CO", "atom": "N", "deprotonation_enthalpy_kj_per_mol": 1475.4}
{"ion_formed": "NCC([CH-]C(N)=O)CO", "atom": "C", "deprotonation_enthalpy_kj_per_mol": 1521.5}
{"ion_formed": "NCC(C[O-])CC(N)=O", "atom": "O", "deprotonation_enthalpy_kj_per_mol": 1535.4}

**NC=CC=CC1CO1**

{"ion_formed": "[NH-]C=CC=CC1CO1", "atom": "N", "deprotonation_enthalpy_kj_per_mol": 1489.0}

**CC(C)OC(=O)CO**

{"ion_formed": "CC(C)OC(=O)C[O-]", "atom": "O", "deprotonation_enthalpy_kj_per_mol": 1545.2}
{"ion_formed": "CC(C)OC(=O)[CH-]O", "atom": "C", "deprotonation_enthalpy_kj_per_mol": 1550.7}

**COCc1nc[nH]n1**

{"ion_formed": "COCc1nc[n-]n1", "atom": "N", "deprotonation_enthalpy_kj_per_mol": 1421.8}

**N#CNCC(=O)O**

{"ion_formed": "N#CNCC(=O)[O-]", "atom": "O", "deprotonation_enthalpy_kj_per_mol": 1356.3}
{"ion_formed": "N#C[N-]CC(=O)O", "atom": "N", "deprotonation_enthalpy_kj_per_mol": 1375.3}
{"ion_formed": "N#CN[CH-]C(=O)O", "atom": "C", "deprotonation_enthalpy_kj_per_mol": 1471.7}

**NCOC(=O)C(O)F**

{"ion_formed": "NCOC(=O)C([O-])F", "atom": "O", "deprotonation_enthalpy_kj_per_mol": 1445.7}
{"ion_formed": "NCOC(=O)[C-](O)F", "atom": "C", "deprotonation_enthalpy_kj_per_mol": 1571.7}

**CNC(=O)C[SiH3]**

{"ion_formed": "C[N-]C(=O)C[SiH3]", "atom": "N", "deprotonation_enthalpy_kj_per_mol": 1483.7}
{"ion_formed": "CNC(=O)[CH-][SiH3]", "atom": "C", "deprotonation_enthalpy_kj_per_mol": 1512.3}